**Tautomers, computed (isolated molecules, 298.15 K, machine-learned potential, ±0.7 kcal/mol)**

| tautomer A | tautomer B | ΔH (A to B) (kcal/mol) | ΔG (A to B) (kcal/mol) |
| --- | --- | --- | --- |
| CC(=O)OC(=N)C(O)NCN=C(C)O | CC(=O)NCNC(=O)C(N)OC(C)=O | -38.7 | -38.9 |
| C=C(O)OC(N)=C(O)NCNC(C)=O | CC(=O)NCNC(=O)C(N)OC(C)=O | -52.8 | -53.6 |
| C=C(O)NCNC(=O)C(N)OC(C)=O | CC(=O)NCNC(=O)C(N)OC(C)=O | -26.3 | -26.5 |
| C=C(O)NCNC(O)=C(N)OC(=C)O | CC(=O)NCNC(=O)C(N)OC(C)=O | -79.8 | -80.8 |
| CC(O)=NCN=C(O)C(N)Oc1ccccc1 | CC(=O)NCNC(=O)C(N)Oc1ccccc1 | -27.6 | -27.8 |
| CC(O)=NCNC(O)=C(N)Oc1ccccc1 | CC(=O)NCNC(=O)C(N)Oc1ccccc1 | -36.6 | -37.0 |
| C=C(O)NCNC(O)=C(N)Oc1ccccc1 | CC(=O)NCNC(=O)C(N)Oc1ccccc1 | -51.2 | -52.1 |
| C=C(O)NCNC(=O)C(N)Oc1ccccc1 | CC(=O)NCNC(=O)C(N)Oc1ccccc1 | -27.6 | -28.5 |
| CC(=O)NCNC(O)C(=N)c1ccccc1 | CC(=O)NCNC(=O)C(N)c1ccccc1 | -22.4 | -22.7 |
| CC(O)=NCNC(O)C(=N)c1ccccc1 | CC(=O)NCNC(=O)C(N)c1ccccc1 | -33.3 | -34.8 |
| CC(=O)NCN=C(O)C(N)c1ccccc1 | CC(=O)NCNC(=O)C(N)c1ccccc1 | -12.6 | -13.4 |
| CC(O)=NCNC(O)=C(N)c1ccccc1 | CC(=O)NCNC(=O)C(N)c1ccccc1 | -35.1 | -36.2 |